## Computed bond dissociation enthalpies (gas phase, 298.15 K, some bonds left out, ±2 kJ/mol)

### CS(=O)(=O)N1CCCC1

{"bond": "N-S", "radicals_formed": "C[S](=O)=O + C1CC[N]C1", "bond_dissociation_enthalpy_kj_per_mol": 290.2}
{"bond": "C-S", "radicals_formed": "methyl radical ([CH3]) + O=[S](=O)N1CCCC1", "bond_dissociation_enthalpy_kj_per_mol": 304.7}
{"bond": "C-H", "radicals_formed": "CS(=O)(=O)N1[CH]CCC1 + hydrogen atom ([H])", "bond_dissociation_enthalpy_kj_per_mol": 387.3}
{"bond": "C-H", "radicals_formed": "CS(=O)(=O)N1C[CH]CC1 + hydrogen atom ([H])", "bond_dissociation_enthalpy_kj_per_mol": 410.8}
{"bond": "C-H", "radicals_formed": "[CH2]S(=O)(=O)N1CCCC1 + hydrogen atom ([H])", "bond_dissociation_enthalpy_kj_per_mol": 431.2}

### CSC1CCN(Br)C1

{"bond": "Br-N", "radicals_formed": "CSC1CC[N]C1 + bromine atom ([Br])", "bond_dissociation_enthalpy_kj_per_mol": 189.5}
{"bond": "C-S", "radicals_formed": "C[S] + BrN1C[CH]CC1", "bond_dissociation_enthalpy_kj_per_mol": 296.0}
{"bond": "C-S", "radicals_formed": "methyl radical ([CH3]) + [S]C1CCN(Br)C1", "bond_dissociation_enthalpy_kj_per_mol": 310.6}
{"bond": "C-H", "radicals_formed": "CS[C]1CCN(Br)C1 + hydrogen atom ([H])", "bond_dissociation_enthalpy_kj_per_mol": 382.0}
{"bond": "C-H", "radicals_formed": "[CH2]SC1CCN(Br)C1 + hydrogen atom ([H])", "bond_dissociation_enthalpy_kj_per_mol": 392.7}
{"bond": "C-H", "radicals_formed": "CSC1[CH]CN(Br)C1 + hydrogen atom ([H])", "bond_dissociation_enthalpy_kj_per_mol": 406.8}